Computed isomers (isolated molecules, 298.15 K):

C10H18OS (±0.2 kcal/mol)

| isomer | relative enthalpy (kcal/mol) |
| --- | --- |
| CC(C)[C@H]1CCC=C[C@@H]1[S@@](C)=O | 0.0 |
| CC(C)[C@H]1CCC=C[C@@H]1[S@](C)=O | 1.3 |
| CC(C)[C@H]1CCC=C[C@H]1[S@](C)=O | 1.4 |
| CC(C)[C@H]1CCC=C[C@H]1[S@@](C)=O | 1.7 |

C10H13ClO4S (±0.3 kcal/mol)

| isomer | relative enthalpy (kcal/mol) |
| --- | --- |
| CS(=O)(=O)[C@H](O)[C@@H](O)Cc1ccc(Cl)cc1 | 0.0 |
| CS(=O)(=O)[C@H](O)[C@H](O)Cc1ccc(Cl)cc1 | 2.4 |

C14H20N6OS2 (±1 kcal/mol)

| isomer | relative enthalpy (kcal/mol) |
| --- | --- |
| CN(CNc1c(C(N)=O)csc1N(C)C)CSc1cccnn1 | 0.0 |
| CC(=O)Nc1cnnnc1/N=C/[C@]12CCNCS[C@H]1CCSC2 | 6.5 |

C10H17NO (±0.5 kcal/mol)

| isomer | relative enthalpy (kcal/mol) |
| --- | --- |
| C=C(C)[C@@H]1CC[C@@H](C(N)=O)CC1 | 0.0 |
| NC(=O)[C@H]1CCC[C@@H](C2CC2)C1 | 7.9 |

C6H8F2O2 (±0.2 kcal/mol)

| isomer | relative enthalpy (kcal/mol) |
| --- | --- |
| CC(=O)O/C(C)=C\C(F)F | 0.0 |
| CC(=O)O/C(C)=C/C(F)F | 1.0 |

C12H7F3N4S (±0.3 kcal/mol)

| isomer | relative enthalpy (kcal/mol) |
| --- | --- |
| FC(F)(F)n1cc(/N=C/c2cnns2)c2ccccc21 | 0.0 |
| FC(F)(F)n1cc(/N=C\c2cnns2)c2ccccc21 | 3.2 |